## Conformers, calculated (gas phase, atoms numbered as in the SMILES, hydrogens last, from a machine-learned potential, ±0.4 kJ/mol)

### CC(=O)O[C@@H](CS)B(O)O

| conformer | shape | energy above the lowest (kJ/mol) |
| --- | --- | --- |
| 1 | C1-C2-O4-C5 -173°; C2-O4-C5-C6 158°; O4-C5-C6-S7 -168°; C5-C6-S7-H17 -72°; O4-C5-B8-O9 66°; hydrogen bond O9-H···O3 1.91 Å | 0.0 |
| 2 | C1-C2-O4-C5 -176°; C2-O4-C5-C6 156°; O4-C5-C6-S7 67°; C5-C6-S7-H17 -63°; O4-C5-B8-O9 175° | 8.1 |
| 3 | C1-C2-O4-C5 -176°; C2-O4-C5-C6 -179°; O4-C5-C6-S7 64°; C5-C6-S7-H17 82°; O4-C5-B8-O9 146° | 9.7 |

### CC(=O)[C@@H]1CCC[C@@H](Cl)N1

| conformer | shape | energy above the lowest (kJ/mol) |
| --- | --- | --- |
| 1 | C1-C2-C4-C5 -45°; C2 on C4 equatorial; Cl9 on C8 axial | 0.0 |
| 2 | C1-C2-C4-C5 161°; C2 on C4 equatorial; Cl9 on C8 axial | 9.0 |
| 3 | C1-C2-C4-C5 62°; C2 on C4 equatorial; Cl9 on C8 axial | 10.8 |
| 4 | C1-C2-C4-C5 -82°; C2 on C4 equatorial; Cl9 on C8 axial | 20.6 |
| 5 | C1-C2-C4-C5 -51°; C2 on C4 axial; Cl9 on C8 equatorial | 22.8 |

### CC(=O)[C@@H]1CCC[C@H](Cl)N1

| conformer | shape | energy above the lowest (kJ/mol) |
| --- | --- | --- |
| 1 | C1-C2-C4-C5 170°; C2 on C4 equatorial; Cl9 on C8 equatorial | 0.0 |
| 2 | C1-C2-C4-C5 -170°; C2 on C4 equatorial; Cl9 on C8 equatorial | 0.4 |
| 3 | C1-C2-C4-C5 -47° | 13.4 |
| 4 | C1-C2-C4-C5 55° | 14.8 |
| 5 | C1-C2-C4-C5 -58° | 20.2 |

### COCC(=O)OCSC

| conformer | shape | energy above the lowest (kJ/mol) |
| --- | --- | --- |
| 1 | C1-O2-C3-C4 73°; O2-C3-C4-O5 -167°; C3-C4-O6-C7 180°; C4-O6-C7-S8 96°; O6-C7-S8-C9 -82° | 0.0 |
| 2 | C1-O2-C3-C4 75°; O2-C3-C4-O5 -2°; C3-C4-O6-C7 -178°; C4-O6-C7-S8 -180°; O6-C7-S8-C9 -69° | 0.8 |
| 3 | C1-O2-C3-C4 -74°; O2-C3-C4-O5 1°; C3-C4-O6-C7 -179°; C4-O6-C7-S8 -178°; O6-C7-S8-C9 -69° | 1.0 |
| 4 | C1-O2-C3-C4 -75°; O2-C3-C4-O5 169°; C3-C4-O6-C7 -178°; C4-O6-C7-S8 -179°; O6-C7-S8-C9 -69° | 2.9 |
| 5 | C1-O2-C3-C4 -73°; O2-C3-C4-O5 164°; C3-C4-O6-C7 -179°; C4-O6-C7-S8 176°; O6-C7-S8-C9 67° | 4.2 |